**Conformers, calculated (gas phase, atoms numbered as in the SMILES, hydrogens last, machine-learned potential, ±0.4 kJ/mol)**

**N#CC/C(=C\c1ccc(N)cc1)C1CC1**

| conformer | shape | energy above the lowest (kJ/mol) |
| --- | --- | --- |
| 1 | C2-C3-C4-C5 104°; C4-C5-C6-C7 -43°; C8-C9-N10-H21 -25°; C3-C4-C13-C14 157° | 0.00 |
| 2 | C2-C3-C4-C5 133°; C4-C5-C6-C7 -133°; C8-C9-N10-H21 27°; C3-C4-C13-C14 87° | 6.46 |

**C=C(CO/C=C/C(C)=O)[Si](C)(C)C**

| conformer | shape | energy above the lowest (kJ/mol) |
| --- | --- | --- |
| 1 | C1-C2-C3-O4 -140°; C2-C3-O4-C5 75°; C3-O4-C5-C6 0°; C5-C6-C7-C8 0°; C1-C2-Si10-C11 108° | 0.00 |
| 2 | C1-C2-C3-O4 133°; C2-C3-O4-C5 175°; C3-O4-C5-C6 1°; C5-C6-C7-C8 1°; C1-C2-Si10-C11 18° | 0.10 |
| 3 | C1-C2-C3-O4 -134°; C2-C3-O4-C5 -176°; C3-O4-C5-C6 -1°; C5-C6-C7-C8 178°; C1-C2-Si10-C11 102° | 0.22 |
| 4 | C1-C2-C3-O4 12°; C2-C3-O4-C5 80°; C3-O4-C5-C6 -4°; C5-C6-C7-C8 0°; C1-C2-Si10-C11 129° | 2.31 |

**F[C@@H](Cc1ccc(C(F)(F)F)cc1)C1CC1**

| conformer | shape | energy above the lowest (kJ/mol) |
| --- | --- | --- |
| 1 | F1-C2-C3-C4 -173°; C2-C3-C4-C5 -97°; C6-C7-C8-F9 64°; F1-C2-C14-C15 148° | 0.00 |
| 2 | F1-C2-C3-C4 69°; C2-C3-C4-C5 103°; C6-C7-C8-F9 -28°; F1-C2-C14-C15 82° | 0.27 |
| 3 | F1-C2-C3-C4 -66°; C2-C3-C4-C5 77°; C6-C7-C8-F9 29°; F1-C2-C14-C15 77° | 1.24 |
| 4 | F1-C2-C3-C4 -174°; C2-C3-C4-C5 79°; C6-C7-C8-F9 150°; F1-C2-C14-C15 32° | 2.17 |
| 5 | F1-C2-C3-C4 66°; C2-C3-C4-C5 100°; C6-C7-C8-F9 91°; F1-C2-C14-C15 37° | 3.08 |

**CO/C=C/C=N/N**

| conformer | shape | energy above the lowest (kJ/mol) |
| --- | --- | --- |
| 1 | C1-O2-C3-C4 0°; C3-C4-C5-N6 -180°; C5-N6-N7-H14 -31° | 0.00 |
| 2 | C1-O2-C3-C4 -169°; C3-C4-C5-N6 180°; C5-N6-N7-H14 31° | 9.76 |
| 3 | C1-O2-C3-C4 1°; C3-C4-C5-N6 14°; C5-N6-N7-H14 33° | 12.49 |
| 4 | C1-O2-C3-C4 170°; C3-C4-C5-N6 -20°; C5-N6-N7-H14 150° | 18.89 |

**N=C(Cc1ccccc1)Cc1ccc(N)cc1**

| conformer | shape | energy above the lowest (kJ/mol) |
| --- | --- | --- |
| 1 | N1-C2-C3-C4 106°; C2-C3-C4-C5 122°; N1-C2-C10-C11 -8°; C2-C10-C11-C12 89°; C13-C14-N15-H30 -27° | 0.00 |
| 2 | N1-C2-C3-C4 12°; C2-C3-C4-C5 85°; N1-C2-C10-C11 -106°; C2-C10-C11-C12 58°; C13-C14-N15-H30 156° | 0.63 |
| 3 | N1-C2-C3-C4 116°; C2-C3-C4-C5 116°; N1-C2-C10-C11 123°; C2-C10-C11-C12 -60°; C13-C14-N15-H30 -156° | 1.50 |
| 4 | N1-C2-C3-C4 122°; C2-C3-C4-C5 120°; N1-C2-C10-C11 116°; C2-C10-C11-C12 114°; C13-C14-N15-H30 156° | 1.92 |
| 5 | N1-C2-C3-C4 122°; C2-C3-C4-C5 121°; N1-C2-C10-C11 119°; C2-C10-C11-C12 -63°; C13-C14-N15-H30 156° | 2.32 |

**CN(/C=C\C(C)(C)C)Cc1cccs1**

| conformer | shape | energy above the lowest (kJ/mol) |
| --- | --- | --- |
| 1 | C1-N2-C3-C4 149°; C3-C4-C5-C6 113°; C1-N2-C9-C10 -64°; N2-C9-C10-C11 133° | 0.00 |
| 2 | C1-N2-C3-C4 85°; C3-C4-C5-C6 134°; C1-N2-C9-C10 -171°; N2-C9-C10-C11 -131° | 0.33 |
| 3 | C1-N2-C3-C4 -159°; C3-C4-C5-C6 139°; C1-N2-C9-C10 72°; N2-C9-C10-C11 26° | 3.58 |
| 4 | C1-N2-C3-C4 152°; C3-C4-C5-C6 -22°; C1-N2-C9-C10 64°; N2-C9-C10-C11 82° | 4.02 |
| 5 | C1-N2-C3-C4 80°; C3-C4-C5-C6 21°; C1-N2-C9-C10 -169°; N2-C9-C10-C11 42° | 5.40 |